Reaction thermochemistry (calculated, gas phase, 298.15 K, ±0.03 eV):

reaction	type	heat of reaction (eV)
CP(C)OCc1ccn[nH]1 + methane, C → COP(C)C + Cc1ccn[nH]1	exchange of groups with methane	0.184
CN(C)COC(=O)c1cccc(C(=O)O)c1 + chlorine, ClCl → CN(CCl)COC(=O)c1cccc(C(=O)O)c1 + hydrogen chloride, Cl	chlorination of a saturated carbon	-1.351
COC(=O)C1C=CCCC1 + chlorine, ClCl → COC(=O)C1(Cl)C=CCCC1 + hydrogen chloride, Cl	chlorination of a saturated carbon	-1.241